Conformers, calculated (gas phase, atoms numbered as in the SMILES, hydrogens last, machine-learned potential, ±0.1 kcal/mol)

C[C@H](CCCO)C(N)=O:

conformer: shape | ΔE (kcal/mol)
- 1: C1-C2-C3-C4 166°; C2-C3-C4-C5 66°; C3-C4-C5-O6 58°; C4-C5-O6-H20 -79°; C1-C2-C7-N8 -90°; hydrogen bond O6-H···O9 1.96 Å | 0.00
- 2: C1-C2-C3-C4 -53°; C2-C3-C4-C5 -64°; C3-C4-C5-O6 -60°; C4-C5-O6-H20 77°; C1-C2-C7-N8 -24°; hydrogen bond O6-H···O9 1.93 Å | 1.17
- 3: C1-C2-C3-C4 178°; C2-C3-C4-C5 140°; C3-C4-C5-O6 -60°; C4-C5-O6-H20 -8°; C1-C2-C7-N8 -80°; hydrogen bond O6-H···O9 1.99 Å | 2.22
- 4: C1-C2-C3-C4 168°; C2-C3-C4-C5 95°; C3-C4-C5-O6 -71°; C4-C5-O6-H20 77°; C1-C2-C7-N8 -99°; hydrogen bond O6-H···O9 1.97 Å | 2.34
- 5: C1-C2-C3-C4 -58°; C2-C3-C4-C5 -141°; C3-C4-C5-O6 60°; C4-C5-O6-H20 14°; C1-C2-C7-N8 -54°; hydrogen bond O6-H···O9 1.98 Å | 3.10

CCOc1coc(/C(C#N)=N/O)n1:

- 1: C1-C2-O3-C4 -180°; C2-O3-C4-C5 -179°; O6-C7-C8-C9 180°; C8-N11-O12-H20 -180° | 0.00
- 2: C1-C2-O3-C4 -77°; C2-O3-C4-C5 176°; O6-C7-C8-C9 -178°; C8-N11-O12-H20 -180° | 0.19
- 3: C1-C2-O3-C4 180°; C2-O3-C4-C5 0°; O6-C7-C8-C9 -180°; C8-N11-O12-H20 180° | 0.66
- 4: C1-C2-O3-C4 180°; C2-O3-C4-C5 -180°; O6-C7-C8-C9 -1°; C8-N11-O12-H20 -180° | 1.09

CCOc1coc(/C(C#N)=N\O)n1:

- 1: C1-C2-O3-C4 -179°; C2-O3-C4-C5 0°; O6-C7-C8-C9 -1°; C8-N11-O12-H20 0°; hydrogen bond O12-H···N13 1.77 Å | 0.00
- 2: C1-C2-O3-C4 179°; C2-O3-C4-C5 -179°; O6-C7-C8-C9 0°; C8-N11-O12-H20 0°; hydrogen bond O12-H···N13 1.77 Å | 0.35
- 3: C1-C2-O3-C4 -75°; C2-O3-C4-C5 168°; O6-C7-C8-C9 0°; C8-N11-O12-H20 0°; hydrogen bond O12-H···N13 1.77 Å | 0.71
- 4: C1-C2-O3-C4 -80°; C2-O3-C4-C5 -2°; O6-C7-C8-C9 -1°; C8-N11-O12-H20 0°; hydrogen bond O12-H···N13 1.77 Å | 1.16
- 5: C1-C2-O3-C4 -180°; C2-O3-C4-C5 180°; O6-C7-C8-C9 -180°; C8-N11-O12-H20 180° | 2.96

C=CN1CC[C@H](NC(C)=O)CC1=O:

- 1: C1-C2-N3-C4 1°; C5-C6-N7-C8 74°; C6-N7-C8-C9 175° | 0.00
- 2: C1-C2-N3-C4 -2°; C5-C6-N7-C8 75°; C6-N7-C8-C9 -178° | 0.20
- 3: C1-C2-N3-C4 -2°; C5-C6-N7-C8 153°; C6-N7-C8-C9 179° | 1.31
- 4: C1-C2-N3-C4 -1°; C5-C6-N7-C8 -61°; C6-N7-C8-C9 -176° | 1.76
- 5: C1-C2-N3-C4 5°; C5-C6-N7-C8 -59°; C6-N7-C8-C9 -176° | 2.89

C1CCC[C@H]2N[C@H]3CCCS[C@H]3CC[C@@H]2CC1:

- 1: N6 on C7 equatorial; C13 on C12 axial | 0.00
- 2: differs in other angles | 4.38
- 3: differs in other angles | 4.80
- 4: differs in other angles | 4.91
- 5: differs in other angles | 5.68

C1CCC[C@H]2N[C@H]3CCCS[C@@H]3CC[C@@H]2CC1:

- 1: N6 on C7 equatorial; C13 on C12 equatorial | 0.00
- 2: differs in other angles | 2.35
- 3: differs in other angles | 3.45
- 4: differs in other angles | 6.85
- 5: differs in other angles | 7.37